Calculated geometry and vibrations (isolated molecules, Å, at the energy minimum)

**CO/N=C(\c1ccnnc1Br)N(C)C, C8H11BrN4O**

25
CO/N=C(\c1ccnnc1Br)N(C)C C8H11BrN4O
C 1.6567 1.2480 -1.4054
H -0.0481 -2.0999 3.3054
C 0.3547 0.0813 0.2609
C 2.5120 0.9398 0.8477
H 2.2475 0.4295 -1.8298
N 1.3372 1.0165 -0.0030
Br -0.1232 -2.2518 -1.8575
H -1.3516 -3.0238 2.5104
C -0.4102 -2.5032 2.3604
H 2.2269 2.1708 -1.4828
H 0.3307 -3.1860 1.9449
H 2.2075 0.9528 1.8897
C -1.2655 -0.8000 -1.4917
O -0.6945 -1.4568 1.4484
H -3.6708 1.9863 -1.0693
C -2.9358 1.1985 -1.1529
N -2.3739 -0.7634 -2.2041
C -0.8908 0.1600 -0.5425
H -1.5677 1.9997 0.3194
H 0.7457 1.3573 -1.9880
N -3.2315 0.2477 -2.0301
H 3.0841 0.0233 0.6718
C -1.7734 1.2052 -0.3836
N 0.4941 -0.7340 1.2460
H 3.1399 1.8022 0.6358

Vibrational wavenumbers, cm⁻¹: 22, 53, 69, 79, 107, 129, 151, 169, 203, 233, 244, 266, 293, 326, 351, 364, 401, 410, 437, 520, 594, 634, 697, 707, 774, 810, 872, 905, 976, 990, 1030, 1082, 1085, 1117, 1127, 1128, 1156, 1179, 1184, 1190, 1230, 1266, 1288, 1351, 1418, 1447, 1450, 1466, 1481, 1488, 1490, 1499, 1509, 1517, 1534, 1575, 1610, 1660, 3003, 3010, 3034, 3102, 3104, 3108, 3145, 3152, 3155, 3195, 3210
Zero-point energy: 506 kJ/mol
Entropy at 298.15 K (vibrations below 60 cm^-1 counted as 60): 511.4 J/(mol K)
Rotational constants (GHz): 0.575, 0.469, 0.407

**O=C(NCCO)Nc1ccc([N+](=O)[O-])cc1, C9H11N3O4**

27
O=C(NCCO)Nc1ccc([N+](=O)[O-])cc1 C9H11N3O4
H 0.5076 -0.0583 1.1113
C -0.2348 0.1643 -0.7821
O 0.0465 -2.7198 -0.4913
C -0.0980 1.5555 -0.6767
C -0.8782 1.8062 -2.9126
N -1.2165 2.6704 -4.0404
C -0.4167 2.3815 -1.7372
H -0.8021 -1.4631 -2.0623
H 0.4965 -3.4056 1.7220
C 1.2924 -0.9227 3.5444
C -0.7038 -0.3952 -1.9753
H -0.3142 3.4526 -1.6681
H 2.1990 -1.5288 3.5710
H -1.3874 0.0245 -3.9691
O 1.4854 0.2338 2.7324
H 0.2601 1.9845 0.2500
O -1.0899 3.8787 -3.8894
H 2.3456 0.6128 2.9159
C 0.1913 -1.9487 0.4378
H 1.0286 -0.6241 4.5617
H -0.1351 -2.4892 3.6685
N 0.0921 -0.5787 0.3502
C -1.0253 0.4346 -3.0397
H -0.7015 -1.0739 2.7977
C 0.1597 -1.7288 2.9465
O -1.6068 2.1384 -5.0703
N 0.5056 -2.4006 1.7049

Vibrational wavenumbers, cm⁻¹: 31, 40, 62, 66, 96, 116, 145, 158, 216, 222, 247, 309, 333, 347, 390, 423, 468, 501, 508, 531, 571, 606, 644, 685, 701, 717, 767, 772, 838, 849, 868, 877, 891, 958, 978, 994, 1002, 1030, 1082, 1102, 1130, 1137, 1164, 1200, 1234, 1285, 1290, 1312, 1332, 1354, 1364, 1385, 1416, 1445, 1454, 1469, 1487, 1517, 1542, 1573, 1618, 1650, 1669, 1774, 3029, 3046, 3087, 3108, 3181, 3231, 3235, 3260, 3522, 3637, 3866
Zero-point energy: 551 kJ/mol
Entropy at 298.15 K (vibrations below 60 cm^-1 counted as 60): 516.2 J/(mol K)
Rotational constants (GHz): 1.360, 0.223, 0.194